Conformers (computed, gas phase, atoms numbered as in the SMILES, hydrogens last, ±0.1 kcal/mol)

O=C[C@@H]1CC[C@@H]([N+](=O)[O-])C1:

| conformer | shape | ΔE (kcal/mol) |
| --- | --- | --- |
| 1 | O1-C2-C3-C4 106°; C5-C6-N7-O8 72° | 0.00 |
| 2 | O1-C2-C3-C4 104°; C5-C6-N7-O8 48° | 0.06 |
| 3 | O1-C2-C3-C4 108°; C5-C6-N7-O8 58° | 1.12 |
| 4 | O1-C2-C3-C4 4°; C5-C6-N7-O8 -118° | 1.55 |
| 5 | O1-C2-C3-C4 -125°; C5-C6-N7-O8 -86° | 1.73 |

O=C[C@@H]1CC[C@H]([N+](=O)[O-])C1:

| conformer | shape | ΔE (kcal/mol) |
| --- | --- | --- |
| 1 | O1-C2-C3-C4 -16°; C5-C6-N7-O8 -78° | 0.00 |
| 2 | O1-C2-C3-C4 -116°; C5-C6-N7-O8 90° | 0.07 |
| 3 | O1-C2-C3-C4 118°; C5-C6-N7-O8 128° | 0.96 |
| 4 | O1-C2-C3-C4 -8°; C5-C6-N7-O8 20° | 1.77 |

O=C[C@@H]1CC[C@H](c2ccc(C(F)(F)F)cc2)C1:

| conformer | shape | ΔE (kcal/mol) |
| --- | --- | --- |
| 1 | O1-C2-C3-C4 106°; C5-C6-C7-C8 114°; C9-C10-C11-F12 -19° | 0.00 |
| 2 | O1-C2-C3-C4 111°; C5-C6-C7-C8 112°; C9-C10-C11-F12 151° | 0.03 |
| 3 | O1-C2-C3-C4 -1°; C5-C6-C7-C8 117°; C9-C10-C11-F12 -24° | 1.24 |
| 4 | O1-C2-C3-C4 116°; C5-C6-C7-C8 78°; C9-C10-C11-F12 81° | 1.47 |
| 5 | O1-C2-C3-C4 -4°; C5-C6-C7-C8 6°; C9-C10-C11-F12 90° | 2.00 |

O=C[C@@H]1CC[C@@H](c2cccs2)C1:

| conformer | shape | ΔE (kcal/mol) |
| --- | --- | --- |
| 1 | O1-C2-C3-C4 4°; C5-C6-C7-C8 -121° | 0.00 |
| 2 | O1-C2-C3-C4 118°; C5-C6-C7-C8 -123° | 0.20 |
| 3 | O1-C2-C3-C4 112°; C5-C6-C7-C8 -125° | 0.69 |
| 4 | O1-C2-C3-C4 5°; C5-C6-C7-C8 53° | 0.71 |

O=C[C@@H]1CC[C@H](c2cccs2)C1:

| conformer | shape | ΔE (kcal/mol) |
| --- | --- | --- |
| 1 | O1-C2-C3-C4 108°; C5-C6-C7-C8 -71° | 0.00 |
| 2 | O1-C2-C3-C4 110°; C5-C6-C7-C8 123° | 0.07 |

O=[N+]([O-])[C@@H]1CC[C@@H](C2CCC2)C1:

| conformer | shape | ΔE (kcal/mol) |
| --- | --- | --- |
| 1 | O1-N2-C4-C5 65°; C6-C7-C8-C9 -70° | 0.00 |
| 2 | O1-N2-C4-C5 16°; C6-C7-C8-C9 -68° | 0.29 |
| 3 | O1-N2-C4-C5 58°; C6-C7-C8-C9 -67° | 0.62 |
| 4 | O1-N2-C4-C5 97°; C6-C7-C8-C9 48° | 0.99 |
| 5 | O1-N2-C4-C5 65°; C6-C7-C8-C9 -52° | 1.02 |